**Conformers (calculated, isolated molecules, atoms numbered as in the SMILES, hydrogens last, ±0.1 kcal/mol)**

CC(=O)Nc1cc(C(F)F)cc2c(Nc3nnsn3)cncc12:

conformer: shape | ΔE (kcal/mol)
1: C1-C2-N4-C5 -177°; C2-N4-C5-C6 -18°; C6-C7-C8-F9 -63°; C12-C13-N14-C15 175°; C13-N14-C15-N16 177° | 0.00
2: C1-C2-N4-C5 178°; C2-N4-C5-C6 -8°; C6-C7-C8-F9 -62°; C12-C13-N14-C15 175°; C13-N14-C15-N16 179° | 0.03
3: C1-C2-N4-C5 177°; C2-N4-C5-C6 -15°; C6-C7-C8-F9 -64°; C12-C13-N14-C15 -69°; C13-N14-C15-N16 -168° | 1.03
4: C1-C2-N4-C5 180°; C2-N4-C5-C6 17°; C6-C7-C8-F9 178°; C12-C13-N14-C15 -71°; C13-N14-C15-N16 -166° | 1.16
5: C1-C2-N4-C5 -180°; C2-N4-C5-C6 -7°; C6-C7-C8-F9 -66°; C12-C13-N14-C15 163°; C13-N14-C15-N16 -15° | 1.82

C#CCC[C@H](O)[C@H](O)C#N:

1: C2-C3-C4-C5 60°; C3-C4-C5-O6 -77°; C4-C5-O6-H17 51°; C4-C5-C7-O8 176°; C5-C7-O8-H19 -45°; hydrogen bond O8-H···O6 2.15 Å | 0.00
2: C2-C3-C4-C5 -49°; C3-C4-C5-O6 -52°; C4-C5-O6-H17 83°; C4-C5-C7-O8 -180°; C5-C7-O8-H19 -48°; hydrogen bond O8-H···O6 2.22 Å | 0.49
3: C2-C3-C4-C5 -77°; C3-C4-C5-O6 -171°; C4-C5-O6-H17 -53°; C4-C5-C7-O8 -179°; C5-C7-O8-H19 -44°; hydrogen bond O8-H···O6 2.24 Å | 0.80
4: C2-C3-C4-C5 -178°; C3-C4-C5-O6 -62°; C4-C5-O6-H17 -175°; C4-C5-C7-O8 180°; C5-C7-O8-H19 -171° | 1.64

FC(F)(F)O[C@@H]1CCCNC[C@@H]1OC(F)(F)F:

1: F1-C2-O5-C6 63°; C2-O5-C6-C7 -127°; C11-C12-O13-C14 107°; C12-O13-C14-F15 -57° | 0.00
2: F1-C2-O5-C6 178°; C2-O5-C6-C7 -108°; C11-C12-O13-C14 126°; C12-O13-C14-F15 -62° | 0.17
3: F1-C2-O5-C6 -58°; C2-O5-C6-C7 -136°; C11-C12-O13-C14 102°; C12-O13-C14-F15 62° | 0.47
4: F1-C2-O5-C6 -57°; C2-O5-C6-C7 -133°; C11-C12-O13-C14 102°; C12-O13-C14-F15 -58° | 1.40

CC(=O)Oc1ccc2nc(CO)[nH]c2c1:

1: C1-C2-O4-C5 178°; C2-O4-C5-C6 -122°; N9-C10-C11-O12 -148°; C10-C11-O12-H23 72° | 0.00
2: C1-C2-O4-C5 -179°; C2-O4-C5-C6 127°; N9-C10-C11-O12 179°; C10-C11-O12-H23 179° | 0.13
3: C1-C2-O4-C5 -178°; C2-O4-C5-C6 81°; N9-C10-C11-O12 0°; C10-C11-O12-H23 -1°; hydrogen bond O12-H···N9 2.08 Å | 0.18
4: C1-C2-O4-C5 -177°; C2-O4-C5-C6 80°; N9-C10-C11-O12 170°; C10-C11-O12-H23 174° | 0.30
5: C1-C2-O4-C5 180°; C2-O4-C5-C6 -73°; N9-C10-C11-O12 -174°; C10-C11-O12-H23 -178° | 0.31

C=C[C@H](O)CC#N:

1: C1-C2-C3-O4 1°; C2-C3-O4-H12 175°; C2-C3-C5-C6 -179° | 0.00
2: C1-C2-C3-O4 -126°; C2-C3-O4-H12 51°; C2-C3-C5-C6 -66° | 0.02
3: C1-C2-C3-O4 7°; C2-C3-O4-H12 57°; C2-C3-C5-C6 -61° | 0.22
4: C1-C2-C3-O4 -120°; C2-C3-O4-H12 45°; C2-C3-C5-C6 54° | 0.38
5: C1-C2-C3-O4 128°; C2-C3-O4-H12 -58°; C2-C3-C5-C6 67° | 0.72

CN(/C=C/CCl)Cc1ccco1:

1: C1-N2-C3-C4 -8°; C3-C4-C5-Cl6 109°; C1-N2-C7-C8 -64°; N2-C7-C8-C9 105° | 0.00
2: C1-N2-C3-C4 -8°; C3-C4-C5-Cl6 -109°; C1-N2-C7-C8 -69°; N2-C7-C8-C9 -24° | 0.18
3: C1-N2-C3-C4 -7°; C3-C4-C5-Cl6 109°; C1-N2-C7-C8 -65°; N2-C7-C8-C9 -90° | 0.29
4: C1-N2-C3-C4 -6°; C3-C4-C5-Cl6 106°; C1-N2-C7-C8 -70°; N2-C7-C8-C9 -21° | 0.41